## Acidities (computed, isolated molecules, 298.15 K, ±0.7 kcal/mol)

### Cc1cc(N=C(CCO)c2cc(Sc3nnno3)ns2)c[nH]1

ion formed,atom,deprotonation enthalpy (kcal/mol)
Cc1cc(N=C(CCO)c2cc(Sc3nnno3)ns2)c[n-]1,N,333.1
Cc1cc(N=C(CC[O-])c2cc(Sc3nnno3)ns2)c[nH]1,O,351.3

### Cc1cc(NC(=O)C(F)C(F)(F)F)cc(OC(=O)C2CCC2N)c1

ion formed,atom,deprotonation enthalpy (kcal/mol)
Cc1cc([N-]C(=O)C(F)C(F)(F)F)cc(OC(=O)C2CCC2N)c1,N,334.5
Cc1cc(NC(=O)[C-](F)C(F)(F)F)cc(OC(=O)C2CCC2N)c1,C,350.2
Cc1cc(NC(=O)C(F)C(F)(F)F)cc(OC(=O)[C-]2CCC2N)c1,C,354.3

### Cc1cc(NC(C)(C)C)ccc1C=NO

ion formed,atom,deprotonation enthalpy (kcal/mol)
Cc1cc(NC(C)(C)C)ccc1C=N[O-],O,354.4
Cc1cc([N-]C(C)(C)C)ccc1C=NO,N,355.4

### Cc1cc(NC(C)C2CCNCN2)c2c(c1F)CCCC2

ion formed,atom,deprotonation enthalpy (kcal/mol)
Cc1cc([N-]C(C)C2CCNCN2)c2c(c1F)CCCC2,N,356.2
Cc1cc(NC(C)C2CCNC[N-]2)c2c(c1F)CCCC2,N,369.5
Cc1cc(NC(C)C2CC[N-]CN2)c2c(c1F)CCCC2,N,377.0

### Cc1cc(NC=O)cc(C(F)(F)CC[Si](C)(C)C)c1OC(F)(F)F

ion formed,atom,deprotonation enthalpy (kcal/mol)
Cc1cc([N-]C=O)cc(C(F)(F)CC[Si](C)(C)C)c1OC(F)(F)F,N,337.6

### Cc1cc(NN)ccc1C=NO

ion formed,atom,deprotonation enthalpy (kcal/mol)
Cc1cc([N-]N)ccc1C=NO,N,351.6
Cc1cc(NN)ccc1C=N[O-],O,355.0
Cc1cc(N[NH-])ccc1C=NO,N,369.3